## Calculated conformers (isolated molecules, atoms numbered as in the SMILES, hydrogens last, ±0.1 kcal/mol)

### NC[C@@H]1CCC[C@H](C(N)=O)N1

conformer,shape,energy above the lowest (kcal/mol)
1,H12-N1-C2-C3 -83°; N1-C2-C3-C4 64°; C6-C7-C8-N9 -147°; C7-C8-N9-H24 -174°; C2 on C3 equatorial; C8 on C7 equatorial,0.00
2,H12-N1-C2-C3 170°; N1-C2-C3-C4 -67°; C6-C7-C8-N9 -100°; C7-C8-N9-H24 171°; C2 on C3 equatorial; C8 on C7 equatorial,0.66
3,H12-N1-C2-C3 -148°; N1-C2-C3-C4 71°; C6-C7-C8-N9 -147°; C7-C8-N9-H24 -174°; C2 on C3 equatorial; C8 on C7 equatorial,0.87
4,H12-N1-C2-C3 -74°; N1-C2-C3-C4 -62°; C6-C7-C8-N9 -148°; C7-C8-N9-H24 -173°; C2 on C3 equatorial; C8 on C7 equatorial,1.54
5,H12-N1-C2-C3 60°; N1-C2-C3-C4 -61°; C6-C7-C8-N9 -148°; C7-C8-N9-H24 -173°; C2 on C3 equatorial; C8 on C7 equatorial,1.54

### C[C@@H]1C[C@@H]2S[C@]2(C(F)F)O1

conformer,shape,energy above the lowest (kcal/mol)
1,S5-C6-C7-F8 50°,0.00
2,S5-C6-C7-F8 156°,1.09

### C=Cc1nsnc1C(=O)O

conformer,shape,energy above the lowest (kcal/mol)
1,C1-C2-C3-N4 1°; N6-C7-C8-O9 -180°; C7-C8-O10-H14 0°; hydrogen bond O10-H···N6 2.08 Å,0.00
2,C1-C2-C3-N4 -1°; N6-C7-C8-O9 179°; C7-C8-O10-H14 180°,0.97
3,C1-C2-C3-N4 179°; N6-C7-C8-O9 -179°; C7-C8-O10-H14 0°; hydrogen bond O10-H···N6 2.00 Å,2.54
4,C1-C2-C3-N4 -1°; N6-C7-C8-O9 -7°; C7-C8-O10-H14 -180°,3.22
5,C1-C2-C3-N4 175°; N6-C7-C8-O9 -166°; C7-C8-O10-H14 -178°,4.14